One bond to hydrogen stretched or pressed, calculated positions (pm) and forces (nN, ±0.014). Atoms in the order of the SMILES, hydrogens last

| molecule | bond | relaxed length (pm) | length (pm) | force on H, away from its neighbour (nN) | energy above the relaxed shape (zJ) |
| --- | --- | --- | --- | --- | --- |
| ClCC=C=Cc1ccccc1 | C5–H15 | 108.3 | 95.3 | 10.559 | 61 |
| NC(=O)[C@@H](C=O)/C=C\C1CC1 | C9–H18 | 108.1 | 140.6 | -7.471 | 164 |
| C=C(C)/N=C/C=C/[N+](=O)[O-] | C3–H13 | 109.0 | 141.6 | -7.107 | 158 |

ClCC=C=Cc1ccccc1

20
positions, forces
Cl 181.7 -236.7 324.8 -0.002 0.000 -0.001
C 8.2 -246.6 279.0 0.004 0.007 0.021
C -6.0 -257.7 130.9 -0.029 0.002 -0.026
C -65.6 -166.0 59.3 0.217 -0.006 0.048
C -122.6 -71.2 -11.6 10.011 0.562 1.732
C -51.3 43.8 -69.3 0.223 -0.043 0.065
C 84.8 65.4 -45.7 -0.002 0.059 -0.034
C 149.1 174.7 -101.8 0.052 0.003 -0.005
C 78.8 264.1 -182.3 -0.004 0.028 -0.002
C -56.5 243.5 -206.0 0.021 -0.012 0.013
C -121.1 133.9 -149.7 -0.069 -0.001 0.006
H -30.9 -334.0 330.1 0.004 -0.012 0.002
H -39.8 -157.0 316.8 -0.006 0.009 0.003
H 35.9 -345.6 83.2 0.001 -0.004 -0.001
H -216.4 -76.7 -27.8 -10.386 -0.563 -1.818
H 139.6 -3.6 17.0 0.002 -0.017 0.012
H 254.4 190.5 -82.8 -0.033 -0.006 -0.002
H 129.2 349.3 -225.7 -0.008 -0.022 0.007
H -111.9 312.5 -268.0 -0.014 0.009 -0.017
H -226.6 118.0 -168.3 0.017 0.003 -0.005

NC(=O)[C@@H](C=O)/C=C\C1CC1

22
positions, forces
N -207.2 24.0 90.8 0.025 -0.048 0.017
C -106.7 10.5 180.1 0.011 0.000 -0.059
O -104.0 67.2 287.7 -0.009 0.004 0.010
C 4.7 -87.7 141.9 -0.026 -0.080 0.055
C -2.8 -200.9 243.7 0.003 -0.020 -0.065
O 1.2 -317.7 214.5 -0.002 0.023 0.017
C 7.2 -137.7 0.8 0.001 -0.007 -0.036
C 37.5 -61.9 -105.3 -0.016 0.127 0.625
C 71.8 81.0 -102.3 0.325 2.977 5.582
C 168.1 134.5 -205.6 0.063 0.121 0.351
C 23.0 169.1 -215.3 -0.053 0.129 0.295
H -198.1 -14.1 -1.6 0.000 0.028 0.028
H -279.1 91.1 110.8 -0.014 0.013 0.001
H 96.4 -33.4 166.7 -0.023 -0.017 0.000
H -12.4 -167.1 348.0 0.000 0.002 0.013
H -15.4 -242.6 -13.0 0.001 0.013 0.000
H 37.2 -108.3 -203.5 0.038 0.086 -0.047
H 77.3 141.9 24.3 -0.299 -3.235 -6.728
H 208.1 63.6 -276.4 0.032 -0.073 0.004
H 236.8 211.4 -174.0 -0.013 -0.010 -0.047
H -34.9 121.5 -293.0 -0.057 -0.035 0.033
H -7.4 269.5 -190.3 0.014 0.003 -0.047

C=C(C)/N=C/C=C/[N+](=O)[O-]

18
positions, forces
C 48.9 -12.6 263.4 -0.029 0.004 0.131
C 28.4 88.0 177.6 -0.462 0.329 -0.282
C -7.7 227.4 217.7 -4.818 1.306 -2.476
N 49.4 72.7 39.0 0.022 -0.072 -0.028
C -9.3 -24.2 -20.0 0.020 0.070 0.053
C 14.3 -47.9 -161.5 -0.018 -0.054 -0.046
C -43.7 -149.8 -224.8 0.025 0.054 0.029
N -19.3 -173.6 -366.0 0.040 0.030 -0.068
O -77.4 -270.2 -414.2 0.012 0.021 0.011
O 55.4 -98.4 -426.7 -0.050 -0.047 0.048
H 81.0 -109.9 229.0 0.030 0.044 0.000
H 38.9 3.2 369.8 -0.017 -0.009 -0.022
H -129.1 266.7 156.2 6.096 -1.949 3.091
H -18.7 235.0 325.6 -0.418 0.109 -0.173
H 69.4 296.7 184.5 -0.436 0.165 -0.280
H -77.9 -90.9 33.0 0.013 0.004 0.003
H 80.7 18.9 -214.6 0.003 0.008 -0.002
H -111.1 -222.1 -181.9 -0.014 -0.016 0.010